Computed positions (Å) and forces (eV/Å, ±0.009), a distorted molecule. Atoms in the order of the SMILES, hydrogens last

COC(=O)C(=O)/C=C\[C@@H](O)C=O:

Energy above the relaxed shape: 1.95 eV

C1: at (-3.31, -1.99, 1.71); force (5.26, -7.30, -2.71)
O2: at (-2.22, -1.68, 0.74); force (0.77, 2.65, 2.77)
C3: at (-1.38, -0.61, 1.34); force (-3.33, -2.90, -1.18)
O4: at (-1.64, -0.14, 2.42); force (1.10, -0.18, -1.52)
C5: at (-0.32, -0.31, 0.24); force (0.30, 5.51, 6.80)
O6: at (-0.11, -1.00, -0.65); force (0.87, -3.62, -4.86)
C7: at (0.45, 0.97, 0.63); force (-1.27, -2.06, -1.05)
C8: at (1.23, 1.54, -0.28); force (1.06, 3.30, 1.19)
C9: at (1.55, 1.18, -1.67); force (5.31, 0.53, 2.23)
O10: at (2.06, 2.26, -2.38); force (-0.97, 0.56, 0.01)
C11: at (2.70, 0.08, -1.55); force (-0.46, 1.72, -2.01)
O12: at (3.77, 0.28, -2.11); force (-1.29, -0.50, 1.16)
H13: at (-3.83, -2.81, 1.14); force (0.16, 0.87, 0.91)
H14: at (-3.86, -1.24, 1.91); force (-4.19, 5.91, 1.25)
H15: at (-2.83, -2.38, 2.62); force (-0.43, 0.08, -0.44)
H16: at (0.24, 1.41, 1.59); force (0.06, 0.04, 0.21)
H17: at (1.71, 2.53, 0.04); force (-0.50, -1.53, -0.58)
H18: at (0.74, 0.79, -2.09); force (-3.70, -2.09, -2.42)
H19: at (2.95, 2.02, -2.63); force (0.76, -0.24, -0.22)
H20: at (2.35, -0.81, -1.06); force (0.49, -0.76, 0.47)